## Isomers of C12H24FN3O (computed, isolated molecules, 298.15 K, from a machine-learned potential, ±1.1 kJ/mol)

isomer,relative enthalpy (kJ/mol)
CC(C)[C@]12CCC[C@@H](NO)[C@H]1C[C@H](N)N[C@@H]2F,0.0
CC(C)[C@]12CCC[C@H](NO)[C@@H]1C[C@@H](N)N[C@H]2F,27.7
CC(C)[C@]12CCC[C@H](NO)[C@H]1C[C@@H](N)N[C@@H]2F,28.4
CC(C)[C@]12CCC[C@H](NO)[C@@H]1C[C@@H](N)N[C@@H]2F,53.1